# Conformers (calculated, gas phase, atoms numbered as in the SMILES, hydrogens last, ±0.1 kcal/mol)

## CO[C@@]1(N[C@H]2CCCCCN2)CCCC[C@@H]1OC(F)(F)F

conformer: shape | energy above the lowest (kcal/mol)
1: C1-O2-C3-N4 -65°; O2-C3-N4-C5 160°; C3-N4-C5-C6 147°; C15-C16-O17-C18 101°; C16-O17-C18-F19 -180°; O2 on C3 axial; N4 on C3 equatorial; O17 on C16 axial | 0.00
2: C1-O2-C3-N4 -61°; O2-C3-N4-C5 -44°; C3-N4-C5-C6 146°; C15-C16-O17-C18 69°; C16-O17-C18-F19 41°; O2 on C3 axial; N4 on C3 equatorial; O17 on C16 axial | 1.92
3: C1-O2-C3-N4 53°; O2-C3-N4-C5 94°; C3-N4-C5-C6 172°; C15-C16-O17-C18 103°; C16-O17-C18-F19 65°; O2 on C3 axial; N4 on C3 equatorial; O17 on C16 axial | 3.11
4: C1-O2-C3-N4 -66°; O2-C3-N4-C5 -164°; C3-N4-C5-C6 175°; C15-C16-O17-C18 90°; C16-O17-C18-F19 175°; O2 on C3 axial; N4 on C3 equatorial; O17 on C16 axial | 4.29
5: C1-O2-C3-N4 83°; O2-C3-N4-C5 -37°; C3-N4-C5-C6 166°; C15-C16-O17-C18 100°; C16-O17-C18-F19 68°; O2 on C3 axial; N4 on C3 equatorial; O17 on C16 axial | 4.81

## CO[C@@]1(NC[C@]23CCCO[C@H]2OCCC3)Cc2nncnc2CS1

1: C1-O2-C3-N4 -66°; O2-C3-N4-C5 -65°; C3-N4-C5-C6 162°; N4-C5-C6-C7 -66°; C5 on C6 equatorial; C15 on C6 axial; O12 on C11 equatorial; C5 on C6 axial; C7 on C6 equatorial; O10 on C11 axial | 0.00
2: C1-O2-C3-N4 55°; O2-C3-N4-C5 88°; C3-N4-C5-C6 -91°; N4-C5-C6-C7 -55°; C5 on C6 axial; C15 on C6 equatorial; O12 on C11 axial; C5 on C6 equatorial; C7 on C6 axial; O10 on C11 equatorial | 2.24
3: C1-O2-C3-N4 60°; O2-C3-N4-C5 45°; C3-N4-C5-C6 177°; N4-C5-C6-C7 176°; C5 on C6 axial; C15 on C6 equatorial; O12 on C11 axial; C5 on C6 equatorial; C7 on C6 axial; O10 on C11 equatorial | 2.43
4: C1-O2-C3-N4 -169°; O2-C3-N4-C5 -53°; C3-N4-C5-C6 -175°; N4-C5-C6-C7 -59°; C5 on C6 axial; C15 on C6 equatorial; O12 on C11 axial; C5 on C6 equatorial; C7 on C6 axial; O10 on C11 equatorial | 2.47
5: C1-O2-C3-N4 -62°; O2-C3-N4-C5 -49°; C3-N4-C5-C6 -158°; N4-C5-C6-C7 70°; C5 on C6 equatorial; C15 on C6 axial; O12 on C11 equatorial; C5 on C6 axial; C7 on C6 equatorial; O10 on C11 axial | 3.28

## CO[C@@]1(NCc2ccccc2Cl)NCC[C@@H]1CCO

1: C1-O2-C3-N4 64°; O2-C3-N4-C5 65°; C3-N4-C5-C6 -81°; N4-C5-C6-C7 -66°; C15-C16-C17-C18 -54°; hydrogen bond N4-H···O19 2.27 Å; hydrogen bond O19-H···N13 1.90 Å | 0.00
2: C1-O2-C3-N4 -66°; O2-C3-N4-C5 -39°; C3-N4-C5-C6 -85°; N4-C5-C6-C7 106°; C15-C16-C17-C18 -57°; hydrogen bond N13-H···O19 2.09 Å; hydrogen bond O19-H···N4 2.04 Å | 0.70
3: C1-O2-C3-N4 64°; O2-C3-N4-C5 165°; C3-N4-C5-C6 144°; N4-C5-C6-C7 2°; C15-C16-C17-C18 69° | 5.45
4: C1-O2-C3-N4 -67°; O2-C3-N4-C5 -53°; C3-N4-C5-C6 -176°; N4-C5-C6-C7 103°; C15-C16-C17-C18 167° | 6.00
5: C1-O2-C3-N4 -68°; O2-C3-N4-C5 -177°; C3-N4-C5-C6 -165°; N4-C5-C6-C7 7°; C15-C16-C17-C18 171° | 6.99

## CO[C@@]1(NCc2cncn2/C=N/O)CCCN1

1: C1-O2-C3-N4 -179°; O2-C3-N4-C5 -55°; C3-N4-C5-C6 -78°; N4-C5-C6-C7 127°; C9-N10-C11-N12 8° | 0.00
2: C1-O2-C3-N4 71°; O2-C3-N4-C5 173°; C3-N4-C5-C6 79°; N4-C5-C6-C7 -125°; C9-N10-C11-N12 -15° | 0.43
3: C1-O2-C3-N4 76°; O2-C3-N4-C5 65°; C3-N4-C5-C6 -142°; N4-C5-C6-C7 -97°; C9-N10-C11-N12 6° | 0.60
4: C1-O2-C3-N4 178°; O2-C3-N4-C5 63°; C3-N4-C5-C6 -144°; N4-C5-C6-C7 -102°; C9-N10-C11-N12 -5° | 0.84
5: C1-O2-C3-N4 102°; O2-C3-N4-C5 -56°; C3-N4-C5-C6 -169°; N4-C5-C6-C7 -105°; C9-N10-C11-N12 -171°; hydrogen bond N17-H···N12 2.30 Å | 2.61

## COC1(NCc2cncnn2)CCNCC1

1: C1-O2-C3-N4 -62°; O2-C3-N4-C5 -47°; C3-N4-C5-C6 175°; N4-C5-C6-C7 77°; O2 on C3 axial; N4 on C3 equatorial | 0.00
2: C1-O2-C3-N4 -60°; O2-C3-N4-C5 -52°; C3-N4-C5-C6 -95°; N4-C5-C6-C7 -35°; O2 on C3 axial; N4 on C3 equatorial | 0.06
3: C1-O2-C3-N4 168°; O2-C3-N4-C5 -62°; C3-N4-C5-C6 -101°; N4-C5-C6-C7 -52°; O2 on C3 equatorial; N4 on C3 axial | 1.27
4: C1-O2-C3-N4 -67°; O2-C3-N4-C5 173°; C3-N4-C5-C6 -92°; N4-C5-C6-C7 -40°; O2 on C3 axial; N4 on C3 equatorial | 1.49
5: C1-O2-C3-N4 172°; O2-C3-N4-C5 -59°; C3-N4-C5-C6 180°; N4-C5-C6-C7 55°; O2 on C3 equatorial; N4 on C3 axial | 2.89

## CO[C@@]1(NCc2nc(CCO)cnc2C#CBr)CC[C@@H](SC)NC1

1: C1-O2-C3-N4 -63°; O2-C3-N4-C5 -64°; C3-N4-C5-C6 167°; N4-C5-C6-N7 -104°; N7-C8-C9-C10 -42°; O2 on C3 axial; N4 on C3 equatorial; S21 on C20 equatorial; hydrogen bond O11-H···N7 2.06 Å | 0.00
2: C1-O2-C3-N4 -64°; O2-C3-N4-C5 -67°; C3-N4-C5-C6 170°; N4-C5-C6-N7 81°; N7-C8-C9-C10 -175°; O2 on C3 axial; N4 on C3 equatorial; S21 on C20 equatorial | 0.00
3: C1-O2-C3-N4 58°; O2-C3-N4-C5 57°; C3-N4-C5-C6 -160°; N4-C5-C6-N7 14°; N7-C8-C9-C10 7°; hydrogen bond O11-H···N7 2.17 Å | 3.16
4: C1-O2-C3-N4 63°; O2-C3-N4-C5 -171°; C3-N4-C5-C6 175°; N4-C5-C6-N7 102°; N7-C8-C9-C10 -73°; O2 on C3 axial; N4 on C3 equatorial; S21 on C20 equatorial | 3.39
5: C1-O2-C3-N4 60°; O2-C3-N4-C5 54°; C3-N4-C5-C6 173°; N4-C5-C6-N7 97°; N7-C8-C9-C10 75° | 4.49